# Vibrations, computed (gas phase, harmonic)

## CSc1cccc(CCC2CC2)c1, C12H16S

Harmonic vibrations (cm^-1): 21, 40, 47, 76, 130, 167, 179, 207, 253, 279, 308, 365, 379, 432, 437, 473, 522, 613, 690, 710, 753, 760, 784, 799, 831, 846, 882, 901, 905, 935, 947, 975, 989, 990, 1013, 1023, 1043, 1046, 1074, 1108, 1125, 1142, 1153, 1186, 1201, 1206, 1229, 1240, 1276, 1312, 1343, 1356, 1361, 1363, 1432, 1460, 1473, 1476, 1485, 1493, 1495, 1513, 1519, 1625, 1638, 3021, 3037, 3043, 3066, 3086, 3132, 3135, 3144, 3147, 3163, 3172, 3180, 3196, 3199, 3222, 3238
Zero-point energy: 6.771 eV
Entropy at 298.15 K (vibrations below 60 cm^-1 counted as 60): 481.5 J/(mol K)
Rotational constants (GHz): 0.942, 0.456, 0.340

## COC[C@@H]1O[C@H]1C(N)=O, C5H9NO3

Harmonic vibrations (cm^-1): 57, 79, 94, 153, 165, 225, 294, 347, 374, 393, 494, 505, 574, 623, 750, 798, 918, 933, 966, 1016, 1068, 1101, 1138, 1143, 1186, 1188, 1232, 1247, 1306, 1337, 1381, 1412, 1476, 1488, 1496, 1504, 1516, 1609, 1780, 3002, 3011, 3078, 3099, 3144, 3149, 3170, 3598, 3738
Zero-point energy: 3.989 eV
Entropy at 298.15 K (vibrations below 60 cm^-1 counted as 60): 406.5 J/(mol K)
Rotational constants (GHz): 4.471, 0.785, 0.722

## O=C(O)[C@@H]1CC[C@@H](c2ccco2)C1, C10H12O3

Harmonic vibrations (cm^-1): 29, 40, 55, 83, 104, 202, 228, 302, 325, 365, 452, 504, 607, 610, 616, 666, 700, 744, 752, 795, 811, 817, 844, 876, 897, 908, 929, 958, 965, 1009, 1016, 1030, 1097, 1103, 1109, 1165, 1167, 1182, 1199, 1233, 1266, 1275, 1283, 1298, 1305, 1320, 1340, 1347, 1388, 1422, 1425, 1487, 1499, 1515, 1555, 1648, 1810, 3053, 3058, 3061, 3068, 3096, 3111, 3125, 3131, 3257, 3267, 3291, 3768
Zero-point energy: 5.639 eV
Entropy at 298.15 K (vibrations below 60 cm^-1 counted as 60): 450.0 J/(mol K)
Rotational constants (GHz): 2.277, 0.397, 0.372

## O=C(O)[C@@H]1CC[C@H](c2ccco2)C1, C10H12O3

Harmonic vibrations (cm^-1): 17, 38, 49, 100, 112, 198, 252, 291, 355, 366, 427, 506, 596, 610, 616, 647, 695, 740, 747, 778, 815, 816, 858, 875, 898, 911, 947, 962, 978, 984, 1028, 1040, 1083, 1104, 1108, 1156, 1182, 1184, 1211, 1232, 1254, 1271, 1285, 1301, 1314, 1324, 1341, 1350, 1384, 1416, 1424, 1492, 1497, 1512, 1554, 1646, 1814, 3042, 3055, 3060, 3062, 3083, 3114, 3126, 3132, 3256, 3268, 3292, 3770
Zero-point energy: 5.638 eV
Entropy at 298.15 K (vibrations below 60 cm^-1 counted as 60): 447.8 J/(mol K)
Rotational constants (GHz): 1.864, 0.414, 0.391